Relaxed molecules, calculated positions (bohr). Atoms in the order of the SMILES, hydrogens last

O=CCSSCC(=O)O

atom x y z
O1 -0.425 -1.864 3.720
C2 0.354 0.260 3.410
C3 3.017 0.816 2.602
S4 3.138 2.466 -0.417
S5 2.448 -0.287 -3.000
C6 -0.871 0.108 -3.828
C7 -2.568 -0.466 -1.634
O8 -3.589 1.129 -0.370
O9 -2.731 -2.948 -1.180
H10 -0.888 1.911 3.650
H11 3.881 2.150 3.920
H12 4.126 -0.910 2.510
H13 -1.165 -1.242 -5.356
H14 -1.200 2.023 -4.479
H15 -3.530 -3.145 0.453

C=CC[C@@H]1CC[C@H](CCO)C1=O

C7 [C@H]: H23, C8, C11 anticlockwise seen from C6

atom x y z
C1 -0.846 1.141 6.463
C2 -1.470 -0.093 4.360
C3 -0.526 -2.670 3.682
C4 1.131 -2.710 1.294
C5 3.433 -0.950 1.375
C6 2.648 1.392 -0.142
C7 0.958 0.378 -2.258
C8 -0.694 2.368 -3.532
C9 -2.022 1.560 -5.957
O10 -4.264 0.178 -5.565
C11 -0.387 -1.818 -0.984
O12 -2.389 -2.740 -1.611
H13 0.407 0.305 7.845
H14 -1.583 3.003 6.866
H15 -2.751 0.795 3.024
H16 0.563 -3.441 5.255
H17 -2.130 -3.926 3.346
H18 1.667 -4.672 0.948
H19 5.046 -1.858 0.470
H20 3.977 -0.480 3.302
H21 1.545 2.666 1.048
H22 4.258 2.450 -0.870
H23 2.171 -0.513 -3.690
H24 0.536 3.967 -3.980
H25 -2.112 3.060 -2.196
H26 -2.570 3.239 -7.010
H27 -0.689 0.499 -7.142
H28 -3.902 -1.125 -4.338